Tautomers, computed (gas phase, 298.15 K, from a machine-learned potential, ±2 kJ/mol):

tautomer A	tautomer B	ΔH (A to B) (kJ/mol)	ΔG (A to B) (kJ/mol)
CC(=O)OC=CC#N	C=C(O)OC=CC#N	109.4	110.8
C#CC=CC(=O)CC(C)C	C#CC=CC(O)=CC(C)C	30.2	31.8
C#CC=CC(=O)CCC(C)=O	C#CC=CC(O)=CCC(=C)O	79.9	86.4
C#CC=CC(=O)CCC(C)=O	C#CCC=C(O)C=CC(C)=O	36.8	39.4
C#CC=CC(=O)CCC(C)=O	C#CCC=C(O)C=CC(=C)O	83.0	86.8
C#CC=CC(=O)CCC(C)=O	C#CC=CC(O)=CC=C(C)O	63.7	63.6
C#CC=CC(=O)Cc1ccc(Cl)cc1	C#CC=CC(O)=Cc1ccc(Cl)cc1	17.5	20.1
C#CC=CC(=O)Cc1ccc(OC)cc1	C#CC=CC(O)=Cc1ccc(OC)cc1	13.3	16.6
C#CC=CC(C)=O	C#CC=CC(=C)O	37.4	39.7
C#CCC(=O)C=C	C#CC=C(O)C=C	-0.3	2.0
C#CCC(=O)C=CC(=O)O	C#CC=C(O)C=CC(=O)O	-7.9	-5.1